**Enthalpies of homolysis (computed, isolated molecules, 298.15 K, some bonds left out, machine-learned potential, ±1.9 kJ/mol)**

OC1CCCCN1

bond: radicals formed | enthalpy of homolysis (kJ/mol)
C-H: OC1CCC[CH]N1 + hydrogen atom, [H] | 386
C-H: O[C]1CCCCN1 + hydrogen atom, [H] | 389
C-O: hydroxyl radical, [OH] + [CH]1CCCCN1 | 392
N-H: OC1CCCC[N]1 + hydrogen atom, [H] | 398
C-H: OC1C[CH]CCN1 + hydrogen atom, [H] | 414
C-H: OC1CC[CH]CN1 + hydrogen atom, [H] | 418
C-H: OC1[CH]CCCN1 + hydrogen atom, [H] | 424
O-H: [O]C1CCCCN1 + hydrogen atom, [H] | 443

OCC1CCCC(S)N1

C-S: OCC1CCC[CH]N1 + sulfanyl radical, [SH] | 289
C-C: [CH2]O + SC1CCC[CH]N1 | 340
S-H: OCC1CCCC([S])N1 + hydrogen atom, [H] | 365
C-H: OCC1CCC[C](S)N1 + hydrogen atom, [H] | 370
C-H: OC[C]1CCCC(S)N1 + hydrogen atom, [H] | 383
C-O: hydroxyl radical, [OH] + [CH2]C1CCCC(S)N1 | 398
C-H: O[CH]C1CCCC(S)N1 + hydrogen atom, [H] | 398
N-H: OCC1CCCC(S)[N]1 + hydrogen atom, [H] | 404
C-H: OCC1C[CH]CC(S)N1 + hydrogen atom, [H] | 414
C-H: OCC1CC[CH]C(S)N1 + hydrogen atom, [H] | 419
C-H: OCC1[CH]CCC(S)N1 + hydrogen atom, [H] | 420
O-H: [O]CC1CCCC(S)N1 + hydrogen atom, [H] | 439

SC1CCCC(Br)N1

C-Br: SC1CCC[CH]N1 + bromine atom, [Br] | 293
C-S: sulfanyl radical, [SH] + BrC1CCC[CH]N1 | 293
S-H: [S]C1CCCC(Br)N1 + hydrogen atom, [H] | 370
C-H: S[C]1CCCC(Br)N1 + hydrogen atom, [H] | 378
C-H: SC1CCC[C](Br)N1 + hydrogen atom, [H] | 405
C-H: SC1C[CH]CC(Br)N1 + hydrogen atom, [H] | 418
C-H: SC1[CH]CCC(Br)N1 + hydrogen atom, [H] | 421
N-H: SC1CCCC(Br)[N]1 + hydrogen atom, [H] | 427

SC1CCCC(S)N1

C-S: sulfanyl radical, [SH] + SC1CCC[CH]N1 | 290
S-H: [S]C1CCCC(S)N1 + hydrogen atom, [H] | 365
C-H: S[C]1CCCC(S)N1 + hydrogen atom, [H] | 372
N-H: SC1CCCC(S)[N]1 + hydrogen atom, [H] | 412
C-H: SC1C[CH]CC(S)N1 + hydrogen atom, [H] | 414
C-H: SC1[CH]CCC(S)N1 + hydrogen atom, [H] | 416

BrC1=NNCC1

C-Br: bromine atom, [Br] + [C]1=NNCC1 | 340
C-H: BrC1=NNC[CH]1 + hydrogen atom, [H] | 346
N-H: BrC1=N[N]CC1 + hydrogen atom, [H] | 360
C-H: BrC1=NN[CH]C1 + hydrogen atom, [H] | 378

C#CCC1=NNCC1

C-H: C#C[CH]C1=NNCC1 + hydrogen atom, [H] | 318
C-H: C#CCC1=NNC[CH]1 + hydrogen atom, [H] | 342
N-H: C#CCC1=N[N]CC1 + hydrogen atom, [H] | 362
C-H: C#CCC1=NN[CH]C1 + hydrogen atom, [H] | 377
C-C: C#C[CH2] + [C]1=NNCC1 | 389
C-C: [C]#C + [CH2]C1=NNCC1 | 451
C-H: [C]#CCC1=NNCC1 + hydrogen atom, [H] | 558